# Calculated reaction thermochemistry (isolated molecules, 298.15 K, ±1.8 to 4 kJ/mol)

reaction: ΔH (kJ/mol)
CN(Cc1ccc(N)cc1)[N+](=O)[O-] + ClCl -> Nc1ccc(CN(CCl)[N+](=O)[O-])cc1 + Cl: -124
CN(Cc1ccc(N)cc1)[N+](=O)[O-] + O[N+](=O)[O-] -> CN(Cc1ccc(N)c([N+](=O)[O-])c1)[N+](=O)[O-] + O: -134
CN(Cc1ccc(N)cc1)[N+](=O)[O-] + C -> CN(C)[N+](=O)[O-] + Cc1ccc(N)cc1: 21
CN(Cc1ccc(N)cc1)[N+](=O)[O-] + ClCl -> CN(C(Cl)c1ccc(N)cc1)[N+](=O)[O-] + Cl: -123
CN(Cc1ccc(N)cc1)[N+](=O)[O-] + O[N+](=O)[O-] -> CN(Cc1ccc(N)cc1[N+](=O)[O-])[N+](=O)[O-] + O: -117
CN(Cc1ccc(N)cc1)[N+](=O)[O-] + ClCl -> CN(Cc1ccc(N)c(Cl)c1)[N+](=O)[O-] + Cl: -127
CN(Cc1ccc(N)cc1)[N+](=O)[O-] + ClCl -> CN(Cc1ccc(N)cc1Cl)[N+](=O)[O-] + Cl: -124
CN(Cc1ccccc1)[N+](=O)[O-] + ClCl -> CN(C(Cl)c1ccccc1)[N+](=O)[O-] + Cl: -123
CN(Cc1ccccc1)[N+](=O)[O-] + ClCl -> CN(Cc1ccccc1Cl)[N+](=O)[O-] + Cl: -123
CN(Cc1ccccc1)[N+](=O)[O-] + C -> CN(C)[N+](=O)[O-] + Cc1ccccc1: 16
CN(Cc1ccccc1)[N+](=O)[O-] + O[N+](=O)[O-] -> CN(Cc1ccccc1[N+](=O)[O-])[N+](=O)[O-] + O: -116
CN(Cc1ccccc1)[N+](=O)[O-] + ClCl -> O=[N+]([O-])N(CCl)Cc1ccccc1 + Cl: -123
CN(Cc1ccccc1)[N+](=O)[O-] + O[N+](=O)[O-] -> CN(Cc1ccc([N+](=O)[O-])cc1)[N+](=O)[O-] + O: -124
CN(Cc1ccccc1)[N+](=O)[O-] + ClCl -> CN(Cc1cccc(Cl)c1)[N+](=O)[O-] + Cl: -122
COC(=O)CN(C)[N+](=O)[O-] + C -> CN(C)[N+](=O)[O-] + COC(C)=O: 11
COC(=O)CN(C)[N+](=O)[O-] + ClCl -> CN(CC(=O)OCCl)[N+](=O)[O-] + Cl: -116
COC(=O)CN(C)[N+](=O)[O-] + O -> CN(CC(=O)O)[N+](=O)[O-] + CO: 23
COC(=O)CN(C)[N+](=O)[O-] + C -> CCN(C)[N+](=O)[O-] + COC=O: 32
COC(=O)CN(C)[N+](=O)[O-] + ClCl -> COC(=O)CN(CCl)[N+](=O)[O-] + Cl: -113
COCN(C)[N+](=O)[O-] + ClCl -> CN(COCCl)[N+](=O)[O-] + Cl: -130
COCN(C)[N+](=O)[O-] + ClCl -> COC(Cl)N(C)[N+](=O)[O-] + Cl: -128
COc1ccc(CN(C)[N+](=O)[O-])cc1 + O[N+](=O)[O-] -> COc1ccc(CN(C)[N+](=O)[O-])c([N+](=O)[O-])c1 + O: -116
COc1ccc(CN(C)[N+](=O)[O-])cc1 + ClCl -> COc1ccc(CN(CCl)[N+](=O)[O-])cc1 + Cl: -123
COc1ccc(CN(C)[N+](=O)[O-])cc1 + ClCl -> COc1ccc(C(Cl)N(C)[N+](=O)[O-])cc1 + Cl: -123
COc1ccc(CN(C)[N+](=O)[O-])cc1 + ClCl -> COc1ccc(CN(C)[N+](=O)[O-])cc1Cl + Cl: -115
COc1ccc(CN(C)[N+](=O)[O-])cc1 + O[N+](=O)[O-] -> COc1ccc(CN(C)[N+](=O)[O-])cc1[N+](=O)[O-] + O: -103
COc1ccc(CN(C)[N+](=O)[O-])cc1 + ClCl -> COc1ccc(CN(C)[N+](=O)[O-])c(Cl)c1 + Cl: -123
COc1ccc(CN(C)[N+](=O)[O-])cc1 + C -> CN(C)[N+](=O)[O-] + COc1ccc(C)cc1: 20
C#CCCN=C=N + [H][H] -> C=CCCN=C=N: -169
C#CCCN=C=N + ClCl -> C#CC(Cl)CN=C=N + Cl: -110
C#CCCN=C=N + C -> C#CCC + CN=C=N: 20
C#CCCN=C=N + C -> C#C + CCCN=C=N: 29
C#CCCN=C=N + ClCl -> C#CCC(Cl)N=C=N + Cl: -123
C#CCN=C=N + ClCl -> C#CC(Cl)N=C=N + Cl: -107
C#CCN=C=N + C -> C#C + CCN=C=N: 16
C#CCN=C=N + [H][H] -> C=CCN=C=N: -176
C#CCN=C=N + C -> C#CC + CN=C=N: 3
C=CCCN=C=N + O -> N=C=NCCCCO: -36
C=CCCN=C=N + BrBr -> N=C=NCCC(Br)CBr: -120
C=CCCN=C=N + C=CC=C -> N=C=NCCC1CC=CCC1: -165
C=CCCN=C=N + ClCl -> C=CCC(Cl)N=C=N + Cl: -128
C=CCCN=C=N + Br -> CC(Br)CCN=C=N: -85
C=CCCN=C=N + Cl -> CC(Cl)CCN=C=N: -74
C=CCCN=C=N + [H][H] -> CCCCN=C=N: -123
C=CCCN=C=N + Cl -> N=C=NCCCCCl: -61
C=CCN=C=N + [H][H] -> CCCN=C=N: -131
C=CCN=C=N + O -> N=C=NCCCO: -43
C=CCN=C=N + Br -> N=C=NCCCBr: -72
C=CCN=C=N + Cl -> CC(Cl)CN=C=N: -78
C=CCN=C=N + C=CC=C -> N=C=NCC1CC=CCC1: -170
C=CCN=C=N + BrBr -> N=C=NCC(Br)CBr: -120
C=CCN=C=N + Br -> CC(Br)CN=C=N: -86
C=CCN=C=N + O -> CC(O)CN=C=N: -59
CC(=O)CCN=C=N + ClCl -> CC(=O)CC(Cl)N=C=N + Cl: -123
CC(=O)CCN=C=N + C#N -> CC(O)(C#N)CCN=C=N: -49
CC(=O)CCN=C=N + O -> CC(O)(O)CCN=C=N: -26
CC(=O)CCN=C=N + NO -> CC(CCN=C=N)=NO + O: -42
CC(=O)CCN=C=N + CN -> CN=C(C)CCN=C=N + O: 3
CC(=O)CCN=C=N + C -> CCC(C)=O + CN=C=N: 22
CC(=O)CCN=C=N + ClCl -> CC(=O)C(Cl)CN=C=N + Cl: -114
CC(=O)CCN=C=N + [H][H] -> CC(O)CCN=C=N: -54
CC(C)(C)CN=C=N + C -> CC(C)(C)C + CN=C=N: 21
CC(C)(C)CN=C=N + ClCl -> CC(C)(C)C(Cl)N=C=N + Cl: -129
CC(C)(C)CN=C=N + ClCl -> CC(C)(CCl)CN=C=N + Cl: -124
CN=C=N + ClCl -> N=C=NCCl + Cl: -120